Electron affinities of radicals (computed, isolated molecules, 298.15 K, machine-learned potential, ±0.02 eV)

{"radical": "C#CCNC(=O)[C](C)N", "anion": "C#CCNC(=O)[C-](C)N", "electron_affinity_ev": 0.971}
{"radical": "CC(C)(C)[C]1CCC1=O", "anion": "CC(C)(C)[C-]1CCC1=O", "electron_affinity_ev": 1.722}
{"radical": "CC(C)(C)C1C[CH]C1=O", "anion": "CC(C)(C)C1C[CH-]C1=O", "electron_affinity_ev": 1.919}
{"radical": "C#CC[N]C(=O)C(C)N", "anion": "C#CC[N-]C(=O)C(C)N", "electron_affinity_ev": 3.123}
{"radical": "[C]#CCNC(=O)C(C)N", "anion": "[C-]#CCNC(=O)C(C)N", "electron_affinity_ev": 3.354}